Vibrations of CC(C)(C)[C@@]1(OC(=O)Oc2nnno2)CC[C@H]1CN, C11H18N4O4, calculated (gas phase, harmonic)

Harmonic vibrations (cm^-1): 12, 38, 49, 74, 86, 101, 123, 160, 162, 188, 215, 233, 247, 264, 268, 281, 292, 297, 325, 349, 360, 382, 393, 404, 451, 460, 513, 561, 583, 672, 687, 697, 730, 752, 771, 792, 829, 850, 867, 878, 896, 946, 949, 957, 964, 973, 989, 1002, 1022, 1034, 1049, 1059, 1079, 1104, 1124, 1145, 1159, 1164, 1219, 1227, 1236, 1257, 1266, 1272, 1279, 1293, 1332, 1354, 1395, 1399, 1408, 1409, 1412, 1438, 1440, 1483, 1489, 1490, 1495, 1504, 1514, 1516, 1520, 1530, 1612, 1663, 1882, 3041, 3041, 3045, 3049, 3073, 3076, 3084, 3113, 3115, 3119, 3125, 3130, 3133, 3143, 3146, 3149, 3496, 3583
Zero-point energy: 8.245 eV
Entropy at 298.15 K (vibrations below 60 cm^-1 counted as 60): 580.9 J/(mol K)
Rotational constants (GHz): 0.613, 0.250, 0.233